Geometry, computed (gas phase, Å, at the energy minimum)

55
C17H32N4OS
H -0.143 -2.379 1.897
C 1.090 3.156 1.004
H -4.424 -1.478 -1.411
H -1.651 -1.595 1.523
H 0.792 -1.991 -3.630
N -0.705 -1.440 -2.308
H -2.029 2.043 0.015
H -2.822 -4.486 -0.008
C -1.056 -2.482 1.308
H 1.403 -2.213 -0.004
C 0.725 -2.957 -0.442
H 3.983 5.021 1.056
H -2.631 -0.299 0.157
H -3.707 -4.731 1.477
C 0.669 -1.850 -2.558
C -0.330 3.321 0.467
H 1.656 0.949 -1.424
H 1.025 2.938 2.075
H 0.915 -3.918 0.040
C -0.982 1.956 0.306
H 4.946 2.910 0.803
H -3.186 -2.696 -1.614
N 1.100 1.623 -0.912
C 3.890 2.843 1.061
C -2.481 -0.795 -0.800
H -0.730 1.127 -1.688
H 1.382 -1.078 -2.220
C -1.836 -3.705 1.779
H -1.330 -3.285 -0.677
H 3.271 4.343 2.506
C -3.530 -1.901 -0.954
C -0.228 1.097 -0.718
C 3.321 4.235 1.420
C -3.078 -4.019 0.943
H 1.999 4.630 -0.247
H 1.803 1.099 1.020
H -0.299 3.831 -0.498
N 0.906 -3.112 -1.883
C -0.714 -2.537 -0.180
H -1.196 -4.593 1.765
H -0.913 3.946 1.145
H -2.660 -0.043 -1.574
C 1.926 4.414 0.822
H 3.185 2.804 -0.849
H 1.423 5.270 1.274
H -0.957 1.424 1.260
H -0.940 -0.629 -2.864
H 3.818 2.173 1.920
C 1.795 1.947 0.323
N 3.184 2.193 -0.039
H 1.849 -3.419 -2.083
S -4.181 -2.625 0.584
O -0.164 -0.258 -0.269
H -2.138 -3.552 2.816
C -1.014 -1.227 -0.911

Structure: C1CN[C@@H]2N[C@@H](O[C@]34CCSCCC[C@@H]3CNCN4)CC[C@@H]2C1